**Geometry, computed (gas phase, Å, at the energy minimum)**

CC(C)(C)c1cscc1S(C)(=O)=O, C9H14O2S2

27
C9H14O2S2
H 1.5320 0.6521 -2.5944
O 2.3104 0.0235 1.0806
C -1.1505 0.6039 -2.3546
C 0.1014 1.7215 -0.5441
H 1.0084 -1.0291 -2.4393
H -0.7958 2.0420 -0.0116
S -2.0585 -2.6592 0.6142
C -0.1259 0.3765 -1.2407
H 1.4154 1.2187 3.4602
H 0.3319 2.4780 -1.2951
H 0.2056 1.5732 2.1936
C 0.5964 0.8173 2.8667
H 1.9535 -0.2706 -1.1474
C 1.1787 -0.1028 -1.8898
C -0.0609 -1.1250 0.9855
C -0.7346 -2.1765 1.5538
H -2.1127 0.9302 -1.9582
H -1.3031 -0.2944 -2.9528
H -0.1829 0.4178 3.5088
C -0.6305 -0.6870 -0.2724
C -1.7293 -1.4574 -0.5553
H -0.4781 -2.6697 2.4757
S 1.2953 -0.5148 1.9372
H -2.3646 -1.3878 -1.4204
H -0.7785 1.3812 -3.0214
O 1.6349 -1.5407 2.8790
H 0.9422 1.6791 0.1422

Rotational constants (GHz): 0.767, 0.627, 0.408

CC(C)c1cscc1-c1ccccc1, C13H14S

28
C13H14S
C 0.1851 -2.1124 2.5172
H -0.8399 -1.3657 0.8043
C -1.6288 0.4876 -0.9834
H -3.1648 -0.0985 -2.3575
H -2.2061 0.2220 -0.1081
H 2.1684 -1.7850 0.6267
S 1.2661 2.3626 2.5654
C 0.1580 -1.2822 1.2408
H 0.9313 -2.8849 0.0046
C 0.2338 1.2181 0.5207
H 1.1290 -1.2818 -0.7100
H -0.5100 -1.7278 3.2627
H 0.5886 3.3819 0.4541
H 1.2548 0.1336 3.5341
H 0.3929 1.5219 -4.1028
H 1.1852 -2.1198 2.9531
C -0.3497 1.0269 -0.8239
H -1.8669 0.5462 -4.3647
H -0.0838 -3.1449 2.2977
C 0.9856 0.6768 2.6443
C 0.6494 2.4408 0.9753
C -0.1769 1.2320 -3.2312
H 1.3595 1.8153 -1.8461
C -1.4455 0.6825 -3.3790
C 0.4338 0.1785 1.4954
C 0.3667 1.4019 -1.9627
C -2.1718 0.3151 -2.2509
C 1.1560 -1.8407 0.2242

Rotational constants (GHz): 0.942, 0.451, 0.347